Calculated tautomeric equilibria (gas phase, 298.15 K, from a machine-learned potential, ±3 kJ/mol):

tautomer A,tautomer B,ΔH (A to B) (kJ/mol),ΔG (A to B) (kJ/mol),B at equilibrium (%)
CC(O)=NC(N)NC(=O)c1ccccc1,CC(=O)NC(N)NC(=O)c1ccccc1,-30.5,-33.6,>99
CC(=O)NC(N)N=C(O)c1ccccc1,CC(=O)NC(N)NC(=O)c1ccccc1,-28.1,-29.0,>99
C=C(O)NC(N)N=C(O)c1ccccc1,CC(=O)NC(N)NC(=O)c1ccccc1,-138.0,-141.9,>99
CC(O)=NC(N)N=C(O)c1ccccc1,CC(=O)NC(N)NC(=O)c1ccccc1,-73.1,-77.6,>99